Computed bond dissociation enthalpy by substituent (isolated molecules, 298.15 K, ±0.5 kcal/mol)

substituent: molecule, product, bond dissociation enthalpy (kcal/mol)
carbamoyl: N#CCC(=O)c1cccc(C(N)=O)c1, N#C[CH]C(=O)c1cccc(C(N)=O)c1 + [H], 90.1
methoxycarbonyl: COC(=O)c1cccc(C(=O)CC#N)c1, COC(=O)c1cccc(C(=O)[CH]C#N)c1 + [H], 90.3
fluoro: N#CCC(=O)c1cccc(F)c1, N#C[CH]C(=O)c1cccc(F)c1 + [H], 90.3
mercapto: N#CCC(=O)c1cccc(S)c1, N#C[CH]C(=O)c1cccc(S)c1 + [H], 90.4
ethynyl: C#Cc1cccc(C(=O)CC#N)c1, C#Cc1cccc(C(=O)[CH]C#N)c1 + [H], 90.4
benzyl: N#CCC(=O)c1cccc(Cc2ccccc2)c1, N#C[CH]C(=O)c1cccc(Cc2ccccc2)c1 + [H], 90.5
methyl: Cc1cccc(C(=O)CC#N)c1, Cc1cccc(C(=O)[CH]C#N)c1 + [H], 90.5
H: N#CCC(=O)c1ccccc1, N#C[CH]C(=O)c1ccccc1 + [H], 90.6
acetoxy: CC(=O)Oc1cccc(C(=O)CC#N)c1, CC(=O)Oc1cccc(C(=O)[CH]C#N)c1 + [H], 90.6
isopropyl: CC(C)c1cccc(C(=O)CC#N)c1, CC(C)c1cccc(C(=O)[CH]C#N)c1 + [H], 90.8
tert-butyl: CC(C)(C)c1cccc(C(=O)CC#N)c1, CC(C)(C)c1cccc(C(=O)[CH]C#N)c1 + [H], 90.8
hydroxymethyl: N#CCC(=O)c1cccc(CO)c1, N#C[CH]C(=O)c1cccc(CO)c1 + [H], 91.1